# Bond dissociation enthalpy by substituent (computed, isolated molecules, 298.15 K, ±2 kJ/mol)

substituent	molecule	product	bond dissociation enthalpy (kJ/mol)
vinyl	C=CCC#CC	[CH2]C=C + [C]#CC	457.8
ethynyl	C#CCC#CC	C#C[CH2] + [C]#CC	461.5
dimethylamino	CC#CCN(C)C	[C]#CC + [CH2]N(C)C	483.1
methylthio	CC#CCSC	[C]#CC + [CH2]SC	484.1
acetamido	CC#CCNC(C)=O	[C]#CC + [CH2]NC(C)=O	485.7
amino	CC#CCN	[C]#CC + [CH2]N	486.2
formyl	CC#CCC=O	[C]#CC + [CH2]C=O	486.3
acetyl	CC#CCC(C)=O	[C]#CC + [CH2]C(C)=O	492.8
carboxy	CC#CCC(=O)O	[C]#CC + [CH2]C(=O)O	494.6
methoxycarbonyl	CC#CCC(=O)OC	[C]#CC + [CH2]C(=O)OC	494.8
hydroxy	CC#CCO	[C]#CC + [CH2]O	498.5
chloro	CC#CCCl	[C]#CC + [CH2]Cl	502.0
nitro	CC#CC[N+](=O)[O-]	[C]#CC + [CH2][N+](=O)[O-]	504.6
acetoxy	CC#CCOC(C)=O	[C]#CC + [CH2]OC(C)=O	506.2
cyclopropyl	CC#CCC1CC1	[C]#CC + [CH2]C1CC1	507.6
bromo	CC#CCBr	[C]#CC + [CH2]Br	509.7
benzyl	CC#CCCc1ccccc1	[C]#CC + [CH2]Cc1ccccc1	521.9
isopropyl	CC#CCC(C)C	[C]#CC + [CH2]C(C)C	522.5
tert-butyl	CC#CCC(C)(C)C	[C]#CC + [CH2]C(C)(C)C	526.0
methylsulfonyl	CC#CCS(C)(=O)=O	[C]#CC + [CH2]S(C)(=O)=O	526.7

substituent	molecule	product	bond dissociation enthalpy (kJ/mol)
methylsulfonyl	CS(=O)(=O)c1cc2ccc(C3CC3)cc2o1	CS(=O)(=O)c1cc2ccc(C3CC3)[c]c2o1 + [H]	478.2
dimethylamino	CN(C)c1cc2ccc(C3CC3)cc2o1	CN(C)c1cc2ccc(C3CC3)[c]c2o1 + [H]	478.5
cyclopropyl	c1cc2cc(C3CC3)oc2cc1C1CC1	[c]1c(C2CC2)ccc2cc(C3CC3)oc12 + [H]	478.5
ethyl	CCc1cc2ccc(C3CC3)cc2o1	CCc1cc2ccc(C3CC3)[c]c2o1 + [H]	478.8
tert-butyl	CC(C)(C)c1cc2ccc(C3CC3)cc2o1	CC(C)(C)c1cc2ccc(C3CC3)[c]c2o1 + [H]	478.8
hydroxy	Oc1cc2ccc(C3CC3)cc2o1	Oc1cc2ccc(C3CC3)[c]c2o1 + [H]	479.0
methyl	Cc1cc2ccc(C3CC3)cc2o1	Cc1cc2ccc(C3CC3)[c]c2o1 + [H]	479.0
hydroxymethyl	OCc1cc2ccc(C3CC3)cc2o1	OCc1cc2ccc(C3CC3)[c]c2o1 + [H]	479.3
phenyl	c1ccc(-c2cc3ccc(C4CC4)cc3o2)cc1	[c]1c(C2CC2)ccc2cc(-c3ccccc3)oc12 + [H]	479.4
vinyl	C=Cc1cc2ccc(C3CC3)cc2o1	C=Cc1cc2ccc(C3CC3)[c]c2o1 + [H]	479.5
methoxy	COc1cc2ccc(C3CC3)cc2o1	COc1cc2ccc(C3CC3)[c]c2o1 + [H]	479.6
carbamoyl	NC(=O)c1cc2ccc(C3CC3)cc2o1	NC(=O)c1cc2ccc(C3CC3)[c]c2o1 + [H]	480.0
methoxycarbonyl	COC(=O)c1cc2ccc(C3CC3)cc2o1	COC(=O)c1cc2ccc(C3CC3)[c]c2o1 + [H]	480.1
ethynyl	C#Cc1cc2ccc(C3CC3)cc2o1	C#Cc1cc2ccc(C3CC3)[c]c2o1 + [H]	480.3
chloro	Clc1cc2ccc(C3CC3)cc2o1	Clc1cc2ccc(C3CC3)[c]c2o1 + [H]	480.7
aminomethyl	NCc1cc2ccc(C3CC3)cc2o1	NCc1cc2ccc(C3CC3)[c]c2o1 + [H]	481.5
trifluoromethyl	FC(F)(F)c1cc2ccc(C3CC3)cc2o1	FC(F)(F)c1cc2ccc(C3CC3)[c]c2o1 + [H]	481.5
cyano	N#Cc1cc2ccc(C3CC3)cc2o1	N#Cc1cc2ccc(C3CC3)[c]c2o1 + [H]	482.0
mercapto	Sc1cc2ccc(C3CC3)cc2o1	Sc1cc2ccc(C3CC3)[c]c2o1 + [H]	482.1
nitro	O=[N+]([O-])c1cc2ccc(C3CC3)cc2o1	O=[N+]([O-])c1cc2ccc(C3CC3)[c]c2o1 + [H]	482.9

substituent	molecule	product	bond dissociation enthalpy (kJ/mol)
4-fluorophenyl	NC(S)Cc1ccc(F)cc1	[NH2] + Fc1ccc(C[CH]S)cc1	342.3
H	CC(N)S	C[CH]S + [NH2]	343.8
2-thienyl	NC(S)Cc1cccs1	[NH2] + S[CH]Cc1cccs1	344.5
benzyl	NC(S)CCc1ccccc1	[NH2] + S[CH]CCc1ccccc1	344.7
carboxy	NC(S)CC(=O)O	[NH2] + O=C(O)C[CH]S	348.1
ethynyl	C#CCC(N)S	C#CC[CH]S + [NH2]	349.0